**Reaction thermochemistry, computed (isolated molecules, 298.15 K, machine-learned potential, ±2 kJ/mol)**

reaction,type,reaction enthalpy (kJ/mol),ΔG (kJ/mol)
NCCCCCF + ClCl -> NCC(Cl)CCCF + Cl,chlorination of a saturated carbon,-138.7,-134.1
NCCCCCF + ClCl -> NCCCCC(F)Cl + Cl,chlorination of a saturated carbon,-132.8,-131.2
NCCCCCF + C -> CCCCF + CCN,exchange of groups with methane,10.3,1.9
NCCCCCF + C -> CCCCCN + CF,exchange of groups with methane,25.6,19.7
CCC(=O)Cl + ClCl -> CC(Cl)C(=O)Cl + Cl,chlorination of a saturated carbon,-103.4,-100.3
CCC(=O)Cl + ClCl -> O=C(Cl)CCCl + Cl,chlorination of a saturated carbon,-110.5,-109.1
CCC(=O)Cl + O -> CCC(=O)O + Cl,hydrolysis of the acyl chloride,-37.9,-34.8
CCC(=O)Cl + C -> CC + CC(=O)Cl,exchange of groups with methane,13.5,10.1